Electron affinities of radicals (computed, isolated molecules, 298.15 K, ±1.9 kJ/mol)

radical: anion, electron affinity (kJ/mol)
- [CH2]C(=O)c1coc(O)n1: [CH2-]C(=O)c1coc(O)n1, 203
- COc1cc([S])n[nH]1: COc1cc([S-])n[nH]1, 205
- [NH]c1nc(F)co1: [NH-]c1nc(F)co1, 211
- COC1=CC(S)=N[N]1: COc1cc(S)n[n-]1, 252
- CN(C)C([O])(O)CCl: CN(C)C([O-])(O)CCl, 270
- CC(=O)c1coc([O])n1: CC(=O)c1coc([O-])n1, 289
- [O]c1cc(C=O)no1: O=Cc1cc([O-])on1, 309